Conformers (calculated, gas phase, atoms numbered as in the SMILES, hydrogens last, from a machine-learned potential, ±0.4 kJ/mol)

**CNN[C@]1(OC)C[C@@H]1/C(=N/O)NC(N)=O**

{"conformer": "1", "shape": "C1-N2-N3-C4 -151°; N2-N3-C4-O5 -56°; N3-C4-O5-C6 -73°; C7-C8-C9-N10 14°; C9-N10-O11-H27 -175°", "relative_energy_kj_per_mol": 0.00}
{"conformer": "2", "shape": "C1-N2-N3-C4 167°; N2-N3-C4-O5 59°; N3-C4-O5-C6 66°; C7-C8-C9-N10 26°; C9-N10-O11-H27 -179°; hydrogen bond N3-H···O15 2.30 Å", "relative_energy_kj_per_mol": 12.33}
{"conformer": "3", "shape": "C1-N2-N3-C4 -157°; N2-N3-C4-O5 81°; N3-C4-O5-C6 63°; C7-C8-C9-N10 0°; C9-N10-O11-H27 -175°", "relative_energy_kj_per_mol": 18.93}
{"conformer": "4", "shape": "C1-N2-N3-C4 149°; N2-N3-C4-O5 -76°; N3-C4-O5-C6 -65°; C7-C8-C9-N10 -12°; C9-N10-O11-H27 -175°", "relative_energy_kj_per_mol": 18.97}
{"conformer": "5", "shape": "C1-N2-N3-C4 -170°; N2-N3-C4-O5 -59°; N3-C4-O5-C6 -72°; C7-C8-C9-N10 22°; C9-N10-O11-H27 178°", "relative_energy_kj_per_mol": 19.67}

**CNN[C@]1(OC)C[C@@H]1/C(=N\O)NC(N)=O**

{"conformer": "1", "shape": "C1-N2-N3-C4 -169°; N2-N3-C4-O5 -59°; N3-C4-O5-C6 99°; C7-C8-C9-N10 67°; C9-N10-O11-H27 179°; hydrogen bond N14-H···N10 1.96 Å", "relative_energy_kj_per_mol": 0.00}
{"conformer": "2", "shape": "C1-N2-N3-C4 -129°; N2-N3-C4-O5 -47°; N3-C4-O5-C6 -60°; C7-C8-C9-N10 -159°; C9-N10-O11-H27 -174°; hydrogen bond N14-H···N10 1.97 Å", "relative_energy_kj_per_mol": 10.24}
{"conformer": "3", "shape": "C1-N2-N3-C4 -138°; N2-N3-C4-O5 -73°; N3-C4-O5-C6 70°; C7-C8-C9-N10 -164°; C9-N10-O11-H27 -174°; hydrogen bond N2-H···O11 2.24 Å; hydrogen bond N14-H···N10 1.97 Å", "relative_energy_kj_per_mol": 12.02}
{"conformer": "4", "shape": "C1-N2-N3-C4 90°; N2-N3-C4-O5 48°; N3-C4-O5-C6 66°; C7-C8-C9-N10 -143°; C9-N10-O11-H27 -177°", "relative_energy_kj_per_mol": 17.26}
{"conformer": "5", "shape": "C1-N2-N3-C4 137°; N2-N3-C4-O5 156°; N3-C4-O5-C6 64°; C7-C8-C9-N10 -145°; C9-N10-O11-H27 -175°; hydrogen bond N14-H···N10 1.98 Å", "relative_energy_kj_per_mol": 24.39}

**CNN[C@H]1C[C@H](CCC(=O)[C@H]2CC[C@H](C)[C@H]2C(F)F)CN(C)C1**

{"conformer": "1", "shape": "C1-N2-N3-C4 90°; N2-N3-C4-C5 72°; C5-C6-C7-C8 168°; C6-C7-C8-C9 170°; C7-C8-C9-O10 62°; N3 on C4 equatorial; C7 on C6 axial; C22 on N21 equatorial", "relative_energy_kj_per_mol": 0.00}
{"conformer": "2", "shape": "C1-N2-N3-C4 105°; N2-N3-C4-C5 -51°; C5-C6-C7-C8 167°; C6-C7-C8-C9 159°; C7-C8-C9-O10 138°; N3 on C4 equatorial; C7 on C6 axial; C22 on N21 equatorial", "relative_energy_kj_per_mol": 9.58}
{"conformer": "3", "shape": "C1-N2-N3-C4 164°; N2-N3-C4-C5 172°; C5-C6-C7-C8 65°; C6-C7-C8-C9 176°; C7-C8-C9-O10 10°; N3 on C4 axial; C7 on C6 equatorial; C22 on N21 axial", "relative_energy_kj_per_mol": 9.90}
{"conformer": "4", "shape": "C1-N2-N3-C4 160°; N2-N3-C4-C5 53°; C5-C6-C7-C8 165°; C6-C7-C8-C9 -66°; C7-C8-C9-O10 -34°; N3 on C4 axial; C7 on C6 equatorial; C22 on N21 equatorial", "relative_energy_kj_per_mol": 11.48}
{"conformer": "5", "shape": "C1-N2-N3-C4 -164°; N2-N3-C4-C5 68°; C5-C6-C7-C8 60°; C6-C7-C8-C9 176°; C7-C8-C9-O10 -3°", "relative_energy_kj_per_mol": 26.95}

**CNN[C@H]1C[C@@H](CCC(=O)[C@H]2CC[C@H](C)[C@H]2C(F)F)CN(C)C1**

{"conformer": "1", "shape": "C1-N2-N3-C4 -156°; N2-N3-C4-C5 176°; C5-C6-C7-C8 -171°; C6-C7-C8-C9 62°; C7-C8-C9-O10 -99°; N3 on C4 equatorial; C7 on C6 equatorial; C22 on N21 axial", "relative_energy_kj_per_mol": 0.00}
{"conformer": "2", "shape": "C1-N2-N3-C4 159°; N2-N3-C4-C5 58°; C5-C6-C7-C8 -61°; C6-C7-C8-C9 89°; C7-C8-C9-O10 9°; N3 on C4 equatorial; C7 on C6 equatorial; C22 on N21 equatorial", "relative_energy_kj_per_mol": 2.23}
{"conformer": "3", "shape": "C1-N2-N3-C4 -156°; N2-N3-C4-C5 177°; C5-C6-C7-C8 -169°; C6-C7-C8-C9 -178°; C7-C8-C9-O10 -92°; N3 on C4 equatorial; C7 on C6 equatorial; C22 on N21 axial", "relative_energy_kj_per_mol": 5.90}
{"conformer": "4", "shape": "C1-N2-N3-C4 -103°; N2-N3-C4-C5 -57°; C5-C6-C7-C8 -61°; C6-C7-C8-C9 -179°; C7-C8-C9-O10 17°; N3 on C4 equatorial; C7 on C6 equatorial; C22 on N21 equatorial", "relative_energy_kj_per_mol": 7.94}
{"conformer": "5", "shape": "C1-N2-N3-C4 -156°; N2-N3-C4-C5 177°; C5-C6-C7-C8 -168°; C6-C7-C8-C9 74°; C7-C8-C9-O10 3°; N3 on C4 equatorial; C7 on C6 equatorial; C22 on N21 axial", "relative_energy_kj_per_mol": 13.47}

**CNN[C@H]1CCC[C@H]1NO**

{"conformer": "1", "shape": "C1-N2-N3-C4 -97°; N2-N3-C4-C5 164°; C7-C8-N9-O10 -179°; C8-N9-O10-H25 -91°", "relative_energy_kj_per_mol": 0.00}
{"conformer": "2", "shape": "C1-N2-N3-C4 162°; N2-N3-C4-C5 162°; C7-C8-N9-O10 175°; C8-N9-O10-H25 -70°", "relative_energy_kj_per_mol": 0.90}
{"conformer": "3", "shape": "C1-N2-N3-C4 -89°; N2-N3-C4-C5 165°; C7-C8-N9-O10 -82°; C8-N9-O10-H25 127°", "relative_energy_kj_per_mol": 2.86}
{"conformer": "4", "shape": "C1-N2-N3-C4 -162°; N2-N3-C4-C5 78°; C7-C8-N9-O10 -162°; C8-N9-O10-H25 -130°", "relative_energy_kj_per_mol": 5.15}
{"conformer": "5", "shape": "C1-N2-N3-C4 160°; N2-N3-C4-C5 -64°; C7-C8-N9-O10 -164°; C8-N9-O10-H25 -137°", "relative_energy_kj_per_mol": 6.34}

**CNN[C@H]1CSCS[C@@]1(F)C(=O)O[C@H](C)[C@H](O)c1nccnn1**

{"conformer": "1", "shape": "C1-N2-N3-C4 96°; N2-N3-C4-C5 90°; S8-C9-C11-O12 45°; C9-C11-O13-C14 -173°; C11-O13-C14-C15 -82°; N3 on C4 axial; F10 on C9 axial; C11 on C9 equatorial; hydrogen bond N3-H···O12 2.26 Å; hydrogen bond O17-H···N19 2.10 Å", "relative_energy_kj_per_mol": 0.00}
{"conformer": "2", "shape": "C1-N2-N3-C4 -130°; N2-N3-C4-C5 68°; S8-C9-C11-O12 47°; C9-C11-O13-C14 -176°; C11-O13-C14-C15 -83°", "relative_energy_kj_per_mol": 5.30}
{"conformer": "3", "shape": "C1-N2-N3-C4 -118°; N2-N3-C4-C5 -46°; S8-C9-C11-O12 -166°; C9-C11-O13-C14 -180°; C11-O13-C14-C15 -145°; N3 on C4 axial; F10 on C9 axial; C11 on C9 equatorial; hydrogen bond O17-H···N23 2.11 Å", "relative_energy_kj_per_mol": 7.91}
{"conformer": "4", "shape": "C1-N2-N3-C4 92°; N2-N3-C4-C5 88°; S8-C9-C11-O12 33°; C9-C11-O13-C14 -175°; C11-O13-C14-C15 -86°; N3 on C4 axial; F10 on C9 axial; C11 on C9 equatorial", "relative_energy_kj_per_mol": 16.95}
{"conformer": "5", "shape": "C1-N2-N3-C4 -85°; N2-N3-C4-C5 146°; S8-C9-C11-O12 -152°; C9-C11-O13-C14 -177°; C11-O13-C14-C15 -84°; N3 on C4 axial; F10 on C9 axial; C11 on C9 equatorial", "relative_energy_kj_per_mol": 21.65}